## Deprotonation enthalpies, computed (gas phase, 298.15 K, ±0.02 eV)

### C#Cc1ccc2nc(F)[nH]c2c1

ion formed	atom	deprotonation enthalpy (eV)
C#Cc1ccc2nc(F)[n-]c2c1	N	14.148
[C-]#Cc1ccc2nc(F)[nH]c2c1	C	15.991

### COC(=O)c1ccccc1O

ion formed	atom	deprotonation enthalpy (eV)
COC(=O)c1ccccc1[O-]	O	15.154

### CC(=O)NC1CC(=O)N(C(=O)O)C1

ion formed	atom	deprotonation enthalpy (eV)
CC(=O)NC1CC(=O)N(C(=O)[O-])C1	O	14.571
CC(=O)[N-]C1CC(=O)N(C(=O)O)C1	N	14.781
CC(=O)NC1[CH-]C(=O)N(C(=O)O)C1	C	14.798
[CH2-]C(=O)NC1CC(=O)N(C(=O)O)C1	C	15.731

### CC(=O)Oc1ccc2cccc(Cl)c2c1

ion formed	atom	deprotonation enthalpy (eV)
[CH2-]C(=O)Oc1ccc2cccc(Cl)c2c1	C	15.499

### CS(=O)(=O)CC(=O)OCF

ion formed	atom	deprotonation enthalpy (eV)
CS(=O)(=O)[CH-]C(=O)OCF	C	14.473
[CH2-]S(=O)(=O)CC(=O)OCF	C	15.487

### CC(=O)Nc1cccc(C(C)C)n1

ion formed	atom	deprotonation enthalpy (eV)
CC(=O)[N-]c1cccc(C(C)C)n1	N	15.211
[CH2-]C(=O)Nc1cccc(C(C)C)n1	C	15.827

### C#CCCC(C)C(=O)OC

ion formed	atom	deprotonation enthalpy (eV)
C#CCC[C-](C)C(=O)OC	C	15.984
[C-]#CCCC(C)C(=O)OC	C	16.335

### CC(=O)c1cccc(S)c1

ion formed	atom	deprotonation enthalpy (eV)
CC(=O)c1cccc([S-])c1	S	14.450
[CH2-]C(=O)c1cccc(S)c1	C	15.576